Bond strengths (computed, gas phase, 298.15 K, some bonds left out, ±2 kJ/mol)

**CP(C)c1ccc(CC(=O)O)[nH]1**

bond	radicals formed	bond dissociation enthalpy (kJ/mol)
C-H	CP(C)c1[c]cc(CC(=O)O)[nH]1 + [H] (hydrogen atom)	497
C-H	CP(C)c1c[c]c(CC(=O)O)[nH]1 + [H] (hydrogen atom)	496
C-O	CP(C)c1ccc(C[C]=O)[nH]1 + [OH] (hydroxyl radical)	459
C-C	CP(C)c1cc[c][nH]1 + [CH2]C(=O)O	448
C-H	[CH2]P(C)c1ccc(CC(=O)O)[nH]1 + [H] (hydrogen atom)	408
C-P	C[P]C + O=C(O)Cc1cc[c][nH]1	395
N-H	CP(C)C1=CC=C(CC(=O)O)[N]1 + [H] (hydrogen atom)	381
C-C	[CH2]c1ccc(P(C)C)[nH]1 + O=[C]O	328
C-H	CP(C)c1ccc([CH]C(=O)O)[nH]1 + [H] (hydrogen atom)	315
C-P	[CH3] (methyl radical) + C[P]c1ccc(CC(=O)O)[nH]1	286

**BrCn1nncc1CSc1cnsc1**

bond	radicals formed	bond dissociation enthalpy (kJ/mol)
C-H	BrCn1nn[c]c1CSc1cnsc1 + [H] (hydrogen atom)	501
C-H	BrCn1nncc1CSc1[c]snc1 + [H] (hydrogen atom)	494
C-H	BrCn1nncc1CSc1[c]nsc1 + [H] (hydrogen atom)	468
C-C	BrCn1[c]cnn1 + [CH2]Sc1cnsc1	454
C-H	Br[CH]n1nncc1CSc1cnsc1 + [H] (hydrogen atom)	411
C-S	[S]Cc1cnnn1CBr + [c]1cnsc1	387
C-N	[CH2]Br + C1=C(CSc2cnsc2)[N]N=N1	378
C-H	BrCn1nncc1[CH]Sc1cnsc1 + [H] (hydrogen atom)	362
C-Br	[Br] (bromine atom) + [CH2]n1nncc1CSc1cnsc1	266
C-S	[CH2]c1cnnn1CBr + [S]c1cnsc1	234

**O=Cc1ccc(C(F)(F)F)cc1**

bond	radicals formed	bond dissociation enthalpy (kJ/mol)
C-F	O=Cc1ccc([C](F)F)cc1 + [F] (fluorine atom)	488
C-H	O=Cc1c[c]c(C(F)(F)F)cc1 + [H] (hydrogen atom)	479
C-H	O=Cc1[c]cc(C(F)(F)F)cc1 + [H] (hydrogen atom)	477
C-C	O=Cc1cc[c]cc1 + F[C](F)F	458
C-C	[CH]=O (formyl radical) + FC(F)(F)c1cc[c]cc1	411
C-H	O=[C]c1ccc(C(F)(F)F)cc1 + [H] (hydrogen atom)	382

**N#Cc1ccc(-n2cccc2)cc1**

bond	radicals formed	bond dissociation enthalpy (kJ/mol)
C-C	[C]#N + [c]1ccc(-n2cccc2)cc1	561
C-H	N#Cc1ccc(-n2[c]ccc2)cc1 + [H] (hydrogen atom)	500
C-H	N#Cc1c[c]c(-n2cccc2)cc1 + [H] (hydrogen atom)	476
C-N	N#Cc1cc[c]cc1 + C1=C[N]C=C1	398

**Cc1ccc(C2CCOC2=O)cc1**

bond	radicals formed	bond dissociation enthalpy (kJ/mol)
C-H	Cc1[c]cc(C2CCOC2=O)cc1 + [H] (hydrogen atom)	471
C-H	Cc1c[c]c(C2CCOC2=O)cc1 + [H] (hydrogen atom)	469
C-C	[CH3] (methyl radical) + O=C1OCCC1c1cc[c]cc1	433
C-H	Cc1ccc(C2[CH]COC2=O)cc1 + [H] (hydrogen atom)	415
C-C	Cc1cc[c]cc1 + O=C1[CH]CCO1	407
C-H	Cc1ccc(C2C[CH]OC2=O)cc1 + [H] (hydrogen atom)	407
C-H	[CH2]c1ccc(C2CCOC2=O)cc1 + [H] (hydrogen atom)	376
C-H	Cc1ccc([C]2CCOC2=O)cc1 + [H] (hydrogen atom)	341

**BrCC(Br)C1CCC1**

bond	radicals formed	bond dissociation enthalpy (kJ/mol)
C-H	BrCC(Br)C1[CH]CC1 + [H] (hydrogen atom)	420
C-H	BrCC(Br)C1C[CH]C1 + [H] (hydrogen atom)	419
C-H	Br[CH]C(Br)C1CCC1 + [H] (hydrogen atom)	405
C-H	BrCC(Br)[C]1CCC1 + [H] (hydrogen atom)	394
C-H	BrC[C](Br)C1CCC1 + [H] (hydrogen atom)	393
C-C	Br[CH]CBr + [CH]1CCC1	374
C-C	[CH2]Br + Br[CH]C1CCC1	368
C-Br	[Br] (bromine atom) + [CH2]C(Br)C1CCC1	292
C-Br	BrC[CH]C1CCC1 + [Br] (bromine atom)	284